Calculated proton affinities (isolated molecules, 298.15 K, ±2 kJ/mol):

**C=CC(=O)CC(=O)OC**

ion formed: atom; proton affinity (kJ/mol)
C=CC(=[OH+])CC(=O)OC: O; 884
C=CC(=O)CC(=[OH+])OC: O; 884

**NCC=CC(=O)CC=O**

[NH3+]CC=CC(=O)CC=O: N; 953
NCC=CC(=[OH+])CC=O: O; 889

**CN(C)N1CCN(N)CC1**

CN(C)[NH+]1CCN(N)CC1: N; 954
C[NH+](C)N1CCN(N)CC1: N; 949
CN(C)N1CC[NH+](N)CC1: N; 944